Conformers (computed, gas phase, atoms numbered as in the SMILES, hydrogens last, machine-learned potential, ±0.1 kcal/mol):

CSc1ncncc1CCO:

conformer: shape, relative energy (kcal/mol)
- 1: C1-S2-C3-N4 -2°; C7-C8-C9-C10 -95°; C8-C9-C10-O11 64°; C9-C10-O11-H21 -69°, 0.00
- 2: C1-S2-C3-N4 2°; C7-C8-C9-C10 92°; C8-C9-C10-O11 -66°; C9-C10-O11-H21 170°, 0.43
- 3: C1-S2-C3-N4 0°; C7-C8-C9-C10 95°; C8-C9-C10-O11 179°; C9-C10-O11-H21 -70°, 0.83
- 4: C1-S2-C3-N4 1°; C7-C8-C9-C10 96°; C8-C9-C10-O11 179°; C9-C10-O11-H21 -177°, 0.87
- 5: C1-S2-C3-N4 -2°; C7-C8-C9-C10 84°; C8-C9-C10-O11 52°; C9-C10-O11-H21 48°, 1.06

CSc1ncncc1/N=C(/c1nnn[nH]1)S(C)(=O)=O:

- 1: C1-S2-C3-N4 4°; C7-C8-N9-C10 52°; N9-C10-C11-N12 176°; N9-C10-S16-C17 148°, 0.00
- 2: C1-S2-C3-N4 -2°; C7-C8-N9-C10 103°; N9-C10-C11-N12 -169°; N9-C10-S16-C17 125°, 0.68
- 3: C1-S2-C3-N4 -1°; C7-C8-N9-C10 98°; N9-C10-C11-N12 166°; N9-C10-S16-C17 -127°, 1.70

CSc1ncnn1P(C)C:

- 1: C1-S2-C3-N4 -1°; N6-N7-P8-C9 51°, 0.00
- 2: C1-S2-C3-N4 0°; N6-N7-P8-C9 128°, 3.55